Calculated reaction energies (gas phase, 298.15 K, from a machine-learned potential, ±0.6 kcal/mol):

reaction	reaction enthalpy (kcal/mol)	ΔG (kcal/mol)
CCCC(N)CC(=O)O -> C=CCC(N)CC(=O)O + hydrogen ([H][H])	28.9	20.7
CC(Cl)CC(N)CC(=O)O -> C=CCC(N)CC(=O)O + hydrogen chloride (Cl)	16.5	5.7
NC(CCCBr)CC(=O)O -> C=CCC(N)CC(=O)O + hydrogen bromide (Br)	16.2	5.8
C=CCC(N)CC + formic acid (O=CO) -> C=CCC(N)CC(=O)O + methane (C)	-11.3	-8.6
NC(CC(=O)O)CC1CC=CCC1 -> C=CCC(N)CC(=O)O + 1,3-butadiene (C=CC=C)	38.5	24.2
NC(CCCCl)CC(=O)O -> C=CCC(N)CC(=O)O + hydrogen chloride (Cl)	12.4	1.8
CC(O)CC(N)CC(=O)O -> C=CCC(N)CC(=O)O + water (O)	11.6	0.3
C=CCC(N)CC(=O)OC + water (O) -> C=CCC(N)CC(=O)O + methanol (CO)	4.2	3.8
C=CC(Cl)C(N)CC1CC1 + hydrogen chloride (Cl) -> C=CCC(N)CC1CC1 + chlorine (ClCl)	31.1	29.9
CCCC(N)CC1CC1 -> C=CCC(N)CC1CC1 + hydrogen ([H][H])	29.8	21.0
NC(CCCBr)CC1CC1 -> C=CCC(N)CC1CC1 + hydrogen bromide (Br)	16.7	5.9
C=CCC(N)CC(C)C -> C=CCC(N)CC1CC1 + hydrogen ([H][H])	36.5	28.5
C=CCC(N)CCCC -> C=CCC(N)CC1CC1 + hydrogen ([H][H])	35.6	28.0
CC(O)CC(N)CC1CC1 -> C=CCC(N)CC1CC1 + water (O)	14.2	2.2
CC(Br)CC(N)CC1CC1 -> C=CCC(N)CC1CC1 + hydrogen bromide (Br)	20.0	8.9
NC(CC(Br)CBr)CC1CC1 -> C=CCC(N)CC1CC1 + bromine (BrBr)	30.2	18.4